**Conformers (computed, isolated molecules, atoms numbered as in the SMILES, hydrogens last, ±0.1 kcal/mol)**

CNCS[C@H]1C[C@H](C(=O)[C@H](C(=O)O)c2cnccn2)[C@@](Cl)(NO)C1:

conformer	shape	energy above the lowest (kcal/mol)
1	C1-N2-C3-S4 -74°; N2-C3-S4-C5 -68°; C3-S4-C5-C6 -46°; C6-C7-C8-O9 -8°; C7-C8-C10-C11 -74°; hydrogen bond O13-H···N19 1.71 Å; hydrogen bond N22-H···N2 2.14 Å	0.00
2	C1-N2-C3-S4 176°; N2-C3-S4-C5 66°; C3-S4-C5-C6 159°; C6-C7-C8-O9 0°; C7-C8-C10-C11 -69°; hydrogen bond O13-H···N19 1.71 Å	2.81
3	C1-N2-C3-S4 -75°; N2-C3-S4-C5 -60°; C3-S4-C5-C6 -177°; C6-C7-C8-O9 -18°; C7-C8-C10-C11 79°; hydrogen bond O23-H···N19 1.90 Å	5.46
4	C1-N2-C3-S4 178°; N2-C3-S4-C5 70°; C3-S4-C5-C6 159°; C6-C7-C8-O9 -36°; C7-C8-C10-C11 -72°	5.71
5	C1-N2-C3-S4 179°; N2-C3-S4-C5 152°; C3-S4-C5-C6 -58°; C6-C7-C8-O9 -45°; C7-C8-C10-C11 -67°	7.57

CNCS[C@H]1C[C@H](C(=O)[C@@H](C(=O)O)c2cnccn2)[C@](Cl)(NO)C1:

conformer	shape	energy above the lowest (kcal/mol)
1	C1-N2-C3-S4 -60°; N2-C3-S4-C5 95°; C3-S4-C5-C6 65°; C6-C7-C8-O9 -19°; C7-C8-C10-C11 167°	0.00
2	C1-N2-C3-S4 73°; N2-C3-S4-C5 61°; C3-S4-C5-C6 158°; C6-C7-C8-O9 -50°; C7-C8-C10-C11 -52°; hydrogen bond O13-H···N19 1.70 Å; hydrogen bond O23-H···O9 2.11 Å	0.19
3	C1-N2-C3-S4 -179°; N2-C3-S4-C5 57°; C3-S4-C5-C6 -76°; C6-C7-C8-O9 -32°; C7-C8-C10-C11 173°; hydrogen bond O13-H···O9 1.71 Å	1.21
4	C1-N2-C3-S4 -59°; N2-C3-S4-C5 -72°; C3-S4-C5-C6 81°; C6-C7-C8-O9 -28°; C7-C8-C10-C11 -114°; hydrogen bond O13-H···O9 1.84 Å; hydrogen bond O23-H···N19 1.92 Å	2.02
5	C1-N2-C3-S4 55°; N2-C3-S4-C5 52°; C3-S4-C5-C6 62°; C6-C7-C8-O9 -104°; C7-C8-C10-C11 100°; hydrogen bond N22-H···O9 2.09 Å	2.19

CNCSc1cncc(O[C@H](C)C#N)n1:

conformer	shape	energy above the lowest (kcal/mol)
1	C1-N2-C3-S4 63°; N2-C3-S4-C5 75°; C3-S4-C5-C6 177°; C8-C9-O10-C11 -177°; C9-O10-C11-C12 -172°	0.00
2	C1-N2-C3-S4 63°; N2-C3-S4-C5 74°; C3-S4-C5-C6 173°; C8-C9-O10-C11 177°; C9-O10-C11-C12 -87°	1.49
3	C1-N2-C3-S4 -64°; N2-C3-S4-C5 -73°; C3-S4-C5-C6 178°; C8-C9-O10-C11 177°; C9-O10-C11-C12 -83°	1.52
4	C1-N2-C3-S4 -63°; N2-C3-S4-C5 96°; C3-S4-C5-C6 -176°; C8-C9-O10-C11 179°; C9-O10-C11-C12 -171°	1.63
5	C1-N2-C3-S4 177°; N2-C3-S4-C5 78°; C3-S4-C5-C6 176°; C8-C9-O10-C11 171°; C9-O10-C11-C12 -166°	2.80

CNCSc1cnoc1N:

conformer	shape	energy above the lowest (kcal/mol)
1	C1-N2-C3-S4 -75°; N2-C3-S4-C5 -76°; C3-S4-C5-C6 -118°; O8-C9-N10-H18 148°; hydrogen bond N10-H···N2 2.09 Å	0.00
2	C1-N2-C3-S4 177°; N2-C3-S4-C5 79°; C3-S4-C5-C6 121°; O8-C9-N10-H18 -15°; hydrogen bond N10-H···N2 2.07 Å	0.00
3	C1-N2-C3-S4 60°; N2-C3-S4-C5 -94°; C3-S4-C5-C6 99°; O8-C9-N10-H18 161°	1.27
4	C1-N2-C3-S4 -77°; N2-C3-S4-C5 -83°; C3-S4-C5-C6 -128°; O8-C9-N10-H18 176°; hydrogen bond N10-H···N2 2.09 Å	1.27
5	C1-N2-C3-S4 65°; N2-C3-S4-C5 -87°; C3-S4-C5-C6 -77°; O8-C9-N10-H18 -28°	1.48

CNCSc1nc(S(=O)(=O)[C@H](O)CCn2cccc2)c(F)[nH]1:

conformer	shape	energy above the lowest (kcal/mol)
1	C1-N2-C3-S4 61°; N2-C3-S4-C5 66°; C3-S4-C5-N6 -3°; N6-C7-S8-O9 -32°; C7-S8-C11-O12 65°	0.00
2	C1-N2-C3-S4 -178°; N2-C3-S4-C5 -67°; C3-S4-C5-N6 -149°; N6-C7-S8-O9 -69°; C7-S8-C11-O12 -65°; hydrogen bond O12-H···N6 2.00 Å; hydrogen bond N22-H···N2 2.02 Å	1.05
3	C1-N2-C3-S4 -65°; N2-C3-S4-C5 92°; C3-S4-C5-N6 18°; N6-C7-S8-O9 -179°; C7-S8-C11-O12 -66°	1.89
4	C1-N2-C3-S4 -72°; N2-C3-S4-C5 -65°; C3-S4-C5-N6 -148°; N6-C7-S8-O9 -136°; C7-S8-C11-O12 -50°; hydrogen bond O12-H···N6 2.11 Å; hydrogen bond N22-H···N2 2.02 Å	2.68
5	C1-N2-C3-S4 -177°; N2-C3-S4-C5 -82°; C3-S4-C5-N6 5°; N6-C7-S8-O9 -50°; C7-S8-C11-O12 -162°	3.10

CNCSc1ncc(Br)[nH]1:

conformer	shape	energy above the lowest (kcal/mol)
1	C1-N2-C3-S4 -61°; N2-C3-S4-C5 -69°; C3-S4-C5-N6 14°; hydrogen bond N2-H···N6 2.29 Å	0.00
2	C1-N2-C3-S4 177°; N2-C3-S4-C5 68°; C3-S4-C5-N6 147°; hydrogen bond N10-H···N2 2.08 Å	1.61
3	C1-N2-C3-S4 63°; N2-C3-S4-C5 -88°; C3-S4-C5-N6 -32°	2.14
4	C1-N2-C3-S4 175°; N2-C3-S4-C5 74°; C3-S4-C5-N6 -12°	3.72